Calculated geometry and vibrations (isolated molecules, Å, at the energy minimum):

CN(c1ccccc1C(=O)Nc1cnccn1)[C@H]1CCCS1, C16H18N4OS

Vibrational wavenumbers, cm⁻¹: 24, 31, 45, 52, 60, 76, 90, 102, 133, 186, 206, 228, 236, 258, 262, 290, 310, 332, 370, 396, 424, 433, 470, 485, 504, 544, 546, 589, 611, 617, 638, 675, 688, 705, 714, 772, 779, 788, 801, 850, 861, 865, 874, 888, 900, 913, 922, 965, 967, 982, 983, 1008, 1010, 1025, 1043, 1066, 1071, 1079, 1104, 1132, 1146, 1151, 1159, 1180, 1185, 1189, 1205, 1210, 1244, 1264, 1276, 1296, 1302, 1305, 1317, 1324, 1329, 1347, 1367, 1418, 1449, 1452, 1481, 1487, 1491, 1495, 1502, 1506, 1519, 1532, 1572, 1590, 1619, 1627, 1646, 1735, 3016, 3049, 3057, 3058, 3084, 3099, 3108, 3116, 3127, 3147, 3179, 3188, 3199, 3202, 3213, 3217, 3247, 3383
Zero-point energy: 203.8 kcal/mol
Entropy at 298.15 K (vibrations below 60 cm^-1 counted as 60): 600.3 J/(mol K)
Rotational constants (GHz): 0.347, 0.209, 0.147

40
C16H18N4OS
H -0.871 0.083 1.016
N -0.458 0.850 -0.843
C 2.586 -3.000 0.761
C 0.377 1.812 1.315
H -2.610 1.396 -2.312
C 4.246 -0.937 1.084
H 4.922 -0.103 1.219
C -2.140 -2.370 -1.712
H -0.225 1.789 -2.682
C -0.729 1.067 0.574
C -0.050 -2.140 -0.471
H -2.204 3.296 2.935
C -3.221 -1.926 -2.458
H 0.673 2.528 -1.362
N 3.082 -0.675 0.489
C -3.377 -0.565 -2.688
C 2.252 -1.705 0.326
H -1.252 4.066 1.656
H -1.988 -3.423 -1.522
O -0.124 -3.299 -0.104
H -0.517 1.576 3.263
N 1.065 -1.367 -0.311
H 0.741 2.635 0.700
H -1.076 2.790 -1.482
C 4.581 -2.209 1.516
S -2.294 2.013 0.913
H 1.900 -3.819 0.624
C -0.272 2.064 -1.631
C -2.463 0.337 -2.160
H -4.215 -0.200 -3.263
C -1.370 -0.100 -1.410
H 1.216 1.143 1.506
H 5.529 -2.405 1.998
C -0.245 2.382 2.579
H 0.439 3.053 3.098
H -3.931 -2.635 -2.857
C -1.502 3.115 2.125
C -1.197 -1.481 -1.193
N 3.750 -3.242 1.354
H 0.970 -0.392 -0.591

CN(c1ccccc1CN)[C@@H]1C[C@H](OC(F)(F)F)C1, C13H17F3N2O

Vibrational wavenumbers, cm⁻¹: 23, 26, 39, 63, 77, 91, 120, 126, 152, 169, 220, 252, 265, 276, 308, 328, 354, 364, 387, 428, 453, 465, 489, 505, 563, 578, 584, 612, 633, 670, 692, 743, 761, 784, 807, 818, 852, 877, 894, 900, 930, 955, 960, 976, 996, 1032, 1062, 1066, 1091, 1106, 1111, 1119, 1132, 1153, 1162, 1173, 1179, 1188, 1208, 1217, 1224, 1236, 1266, 1276, 1290, 1310, 1316, 1320, 1325, 1336, 1373, 1389, 1399, 1420, 1456, 1471, 1486, 1492, 1500, 1502, 1513, 1532, 1627, 1646, 1659, 2962, 2972, 3059, 3075, 3080, 3085, 3096, 3104, 3143, 3148, 3152, 3168, 3183, 3195, 3207, 3489, 3575
Zero-point energy: 183.9 kcal/mol
Entropy at 298.15 K (vibrations below 60 cm^-1 counted as 60): 570.5 J/(mol K)
Rotational constants (GHz): 0.787, 0.166, 0.160

36
C13H17F3N2O
H 1.416 -3.765 -0.749
H -0.387 -2.680 -1.887
C 1.800 -1.676 -0.659
C 2.865 -1.801 -1.547
F -5.498 1.614 -0.522
H 2.039 1.675 -0.126
H 3.091 -2.779 -1.953
C -0.259 0.977 0.783
H 0.849 -3.026 0.728
H 1.520 0.136 2.578
H 1.354 -1.581 2.180
C 3.623 -0.700 -1.936
C 1.510 -0.406 -0.131
O -3.343 1.549 -0.432
H -0.370 2.131 -1.178
C 3.313 0.553 -1.431
H -1.816 1.355 2.408
H -2.092 2.925 0.464
H -0.873 -1.983 -0.502
C -0.886 1.404 -0.559
H 3.885 1.420 -1.730
F -4.471 3.352 0.230
H -2.118 -0.017 1.303
H 0.343 1.788 1.218
C 2.264 0.696 -0.526
C 0.933 -2.874 -0.346
C -2.112 1.863 0.227
C -4.445 2.014 0.166
C 0.842 -0.623 2.165
H 4.439 -0.822 -2.634
F -4.572 1.575 1.425
N 0.429 -0.294 0.802
H -1.132 0.521 -1.147
C -1.676 0.975 1.401
N -0.425 -2.807 -0.884
H -0.039 -0.689 2.803

CN(c1ccccc1NN)c1sncc1F, C10H11FN4S

Vibrational wavenumbers, cm⁻¹: 31, 39, 76, 120, 131, 163, 174, 206, 226, 246, 300, 308, 334, 337, 378, 425, 483, 509, 520, 554, 563, 578, 595, 650, 672, 704, 734, 761, 766, 792, 838, 866, 875, 895, 945, 951, 988, 1033, 1063, 1097, 1109, 1150, 1160, 1175, 1187, 1234, 1248, 1297, 1322, 1328, 1342, 1352, 1393, 1449, 1469, 1492, 1502, 1503, 1516, 1544, 1626, 1640, 1652, 1690, 3003, 3095, 3147, 3179, 3189, 3203, 3211, 3213, 3449, 3560, 3569
Zero-point energy: 130.3 kcal/mol
Entropy at 298.15 K (vibrations below 60 cm^-1 counted as 60): 499.5 J/(mol K)
Rotational constants (GHz): 0.862, 0.325, 0.298

27
C10H11FN4S
C -2.229 0.633 -1.274
C -0.088 -0.081 -0.435
H 1.624 0.593 -1.513
C 2.080 0.987 1.401
H -1.459 -0.885 1.504
N -3.379 -0.451 1.140
H -4.045 -0.907 0.533
H -3.307 0.646 -1.213
F 1.158 1.956 1.413
C -1.586 1.321 -2.300
C -0.202 1.320 -2.394
H -3.525 0.552 1.066
N 0.647 -0.845 0.529
N -2.079 -0.791 0.713
H -0.335 -2.609 0.030
C 1.832 -0.301 0.988
H -2.179 1.860 -3.025
N 4.177 0.101 1.787
S 3.311 -1.163 1.174
H 0.296 1.857 -3.188
C 0.675 -2.281 0.255
C 0.543 0.609 -1.459
C -1.489 -0.068 -0.323
H 1.326 -2.515 -0.593
H 1.029 -2.811 1.139
H 3.800 2.102 2.211
C 3.404 1.170 1.835

CN(c1ccccn1)[C@H](CO)C1CCCCCCC1, C16H26N2O

Vibrational wavenumbers, cm⁻¹: 28, 36, 62, 77, 106, 121, 149, 170, 177, 206, 223, 228, 256, 266, 297, 310, 321, 352, 377, 397, 409, 421, 471, 487, 509, 522, 556, 574, 639, 670, 720, 741, 754, 758, 787, 795, 822, 831, 838, 862, 875, 899, 942, 961, 980, 990, 1000, 1006, 1009, 1016, 1019, 1067, 1077, 1109, 1112, 1125, 1136, 1140, 1146, 1147, 1156, 1158, 1177, 1180, 1219, 1230, 1242, 1257, 1276, 1280, 1296, 1302, 1307, 1326, 1331, 1347, 1352, 1372, 1374, 1391, 1392, 1396, 1400, 1404, 1409, 1418, 1434, 1461, 1483, 1484, 1485, 1490, 1494, 1495, 1505, 1514, 1517, 1517, 1523, 1524, 1547, 1610, 1651, 2982, 2993, 2995, 3004, 3016, 3019, 3027, 3030, 3034, 3040, 3053, 3056, 3062, 3067, 3073, 3078, 3079, 3083, 3085, 3127, 3136, 3172, 3190, 3221, 3227, 3524
Zero-point energy: 254.7 kcal/mol
Entropy at 298.15 K (vibrations below 60 cm^-1 counted as 60): 563.5 J/(mol K)
Rotational constants (GHz): 0.515, 0.305, 0.261

45
C16H26N2O
C 0.085 2.330 1.783
N 0.526 2.080 -0.669
H -1.305 2.343 0.190
H -1.014 -1.721 -2.346
C -1.837 0.111 1.629
C 1.633 1.317 -0.929
H -1.341 0.287 2.585
C -1.671 -2.451 1.992
H -2.341 -3.304 2.127
H 0.270 -2.223 1.045
H 1.585 1.137 1.782
H -2.606 0.886 1.521
H 3.666 -0.604 0.748
H -2.406 -0.256 -0.868
C 2.186 1.235 -2.226
C 3.878 -0.231 -1.356
H 3.738 0.385 -3.416
C -0.811 0.293 0.504
H -0.297 -3.859 1.186
O 0.989 1.495 2.465
H -3.311 -1.178 2.457
H 0.084 -0.263 0.769
H -3.085 -1.413 0.750
H -0.482 2.456 -2.511
H 4.755 -0.846 -1.475
H 0.881 3.527 -2.136
C -0.728 -1.555 -1.304
H 0.517 3.320 1.597
C 0.049 2.973 -1.703
N 2.189 0.658 0.100
H -1.042 0.511 -1.631
C -0.621 -2.844 0.946
C -1.313 -0.212 -0.861
C -1.106 -2.808 -0.510
C 3.270 -0.095 -0.122
C -0.404 1.775 0.438
H -1.173 -2.298 2.954
H -2.188 -2.960 -0.547
C 3.311 0.461 -2.425
H 1.727 1.744 -3.058
H 0.364 -1.465 -1.299
C -2.544 -1.239 1.682
H -0.631 3.693 -1.255
H -0.776 2.465 2.439
H -0.671 -3.656 -1.043

CN(c1ccccn1)[C@H]1CCCCC[C@H]2OCCC[C@H]21, C17H26N2O

Vibrational wavenumbers, cm⁻¹: 31, 44, 56, 85, 121, 124, 154, 188, 200, 206, 217, 227, 256, 287, 289, 314, 328, 353, 386, 420, 424, 435, 444, 508, 517, 539, 591, 612, 623, 644, 671, 728, 746, 785, 786, 804, 818, 850, 856, 863, 888, 911, 926, 932, 956, 972, 980, 997, 998, 1031, 1039, 1046, 1054, 1070, 1075, 1091, 1118, 1120, 1132, 1143, 1147, 1153, 1159, 1176, 1179, 1199, 1225, 1238, 1248, 1258, 1265, 1293, 1301, 1308, 1316, 1324, 1339, 1353, 1359, 1362, 1374, 1380, 1384, 1391, 1396, 1401, 1406, 1412, 1419, 1422, 1446, 1459, 1482, 1490, 1493, 1495, 1501, 1502, 1506, 1510, 1511, 1519, 1526, 1532, 1609, 1648, 2964, 2997, 2998, 3018, 3021, 3026, 3028, 3037, 3040, 3041, 3044, 3061, 3064, 3072, 3072, 3079, 3085, 3090, 3094, 3100, 3146, 3162, 3173, 3187, 3217, 3229
Zero-point energy: 259.4 kcal/mol
Entropy at 298.15 K (vibrations below 60 cm^-1 counted as 60): 561.0 J/(mol K)
Rotational constants (GHz): 0.543, 0.235, 0.222

46
C17H26N2O
H 1.311 2.522 -0.669
C 0.279 0.117 -2.269
C -1.676 -3.730 2.746
H -0.453 3.821 0.371
H 0.984 -4.239 0.725
C 0.702 -0.123 0.268
H 0.983 1.882 2.239
N 0.966 -1.558 0.436
H 0.220 0.156 1.198
H 2.620 0.355 1.034
H 2.462 -1.531 -1.004
C -0.768 0.596 -3.265
C 0.969 2.645 1.455
H 1.351 -2.892 -1.162
H -2.387 -4.243 3.375
H -0.503 2.732 -3.553
H -1.656 -0.034 -3.183
H 2.567 0.428 -0.716
H -2.438 2.418 0.667
C 1.793 2.176 0.247
H -0.412 0.513 -4.292
H 1.137 0.792 -2.311
H 0.635 -0.879 -2.533
C 0.085 -2.307 1.175
H -0.585 -5.486 2.137
C -1.450 1.953 0.673
H -1.502 1.136 1.396
O -0.845 2.396 -1.606
H -2.243 1.021 -1.051
H 2.780 2.641 0.274
C -1.251 1.357 -0.721
N -0.892 -1.652 1.821
C 2.002 0.665 0.187
H 1.447 3.525 1.889
C -0.471 3.038 1.131
H -0.906 3.487 2.027
H 2.573 -2.877 0.119
H -2.498 -1.778 3.084
C 0.209 -3.713 1.260
C -0.675 -4.412 2.056
H -2.170 2.261 -3.183
C -1.732 -2.358 2.583
C 1.878 -2.253 -0.447
H -1.001 -0.741 -0.791
C -0.324 0.116 -0.859
C -1.117 2.057 -2.958

CN(c1ccccn1)[C@H]1CCCCC[C@H]2OCCC[C@@H]21, C17H26N2O

Vibrational wavenumbers, cm⁻¹: 29, 50, 60, 87, 113, 134, 158, 165, 187, 200, 214, 230, 264, 295, 303, 326, 352, 371, 393, 418, 424, 448, 456, 480, 493, 514, 532, 588, 624, 631, 668, 745, 756, 778, 781, 798, 833, 852, 853, 880, 890, 897, 938, 949, 961, 979, 980, 996, 996, 1013, 1031, 1050, 1062, 1070, 1084, 1098, 1117, 1120, 1135, 1138, 1145, 1156, 1161, 1165, 1181, 1198, 1207, 1237, 1243, 1262, 1264, 1282, 1299, 1303, 1314, 1326, 1342, 1348, 1359, 1372, 1372, 1375, 1383, 1389, 1393, 1402, 1403, 1411, 1415, 1420, 1435, 1453, 1480, 1483, 1484, 1490, 1492, 1493, 1496, 1506, 1509, 1514, 1519, 1545, 1607, 1647, 2924, 2977, 3022, 3025, 3026, 3029, 3029, 3033, 3039, 3047, 3056, 3067, 3071, 3074, 3082, 3083, 3085, 3094, 3098, 3103, 3104, 3150, 3164, 3185, 3216, 3221
Zero-point energy: 259.1 kcal/mol
Entropy at 298.15 K (vibrations below 60 cm^-1 counted as 60): 561.8 J/(mol K)
Rotational constants (GHz): 0.520, 0.239, 0.209

46
C17H26N2O
C -0.048 -3.114 -0.826
C 1.166 -3.353 0.050
H 0.575 -1.221 -1.656
H 0.395 1.151 0.455
H -1.731 -0.247 4.237
C 0.167 -0.831 3.477
C 1.199 -0.556 2.387
H 1.881 1.027 -0.813
C 1.983 2.780 -3.698
C 2.432 2.142 -2.542
H 2.077 -3.050 -0.483
C 0.147 1.630 -1.993
H 0.076 -3.639 -1.775
H -2.692 0.191 -1.180
H 1.828 -0.938 0.394
H -2.738 1.930 -1.517
C -0.526 0.642 0.171
H -1.162 -1.450 -1.628
C -1.616 1.159 1.121
H 0.561 -0.389 4.396
H -1.130 -1.328 0.853
H 0.215 3.241 -4.820
C 0.987 -1.232 1.045
H 2.662 3.249 -4.392
H -1.813 2.198 0.845
H 0.113 -1.906 3.651
H -0.421 1.685 2.847
C 0.619 2.775 -3.930
C 1.526 1.555 -1.684
O 1.076 -2.633 1.267
H 2.171 -0.896 2.750
N -0.285 2.227 -3.114
N -0.817 1.085 -1.188
C -0.250 -1.620 -1.058
H -1.843 -0.977 2.669
C -1.327 1.116 2.624
C -2.178 1.007 -1.683
H 1.298 0.519 2.228
H 1.262 -4.402 0.325
H -2.142 1.665 3.100
H -0.928 -3.531 -0.330
H 3.488 2.090 -2.318
C -0.303 -0.893 0.288
H -2.541 0.606 0.942
H -2.164 0.816 -2.752
C -1.248 -0.280 3.259